Effects of one substituent (computed, isolated molecules, 298.15 K, ±2 kJ/mol)

**Bond dissociation enthalpy**

{"substituent": "isopropyl", "molecule": "CC(C)COC(=O)c1cccc([N+](=O)[O-])c1", "product": "CC(C)COC(=O)c1cc[c]c([N+](=O)[O-])c1 + [H]", "bond_dissociation_enthalpy_kj_per_mol": 484}
{"substituent": "methoxycarbonyl", "molecule": "COC(=O)COC(=O)c1cccc([N+](=O)[O-])c1", "product": "COC(=O)COC(=O)c1cc[c]c([N+](=O)[O-])c1 + [H]", "bond_dissociation_enthalpy_kj_per_mol": 484}
{"substituent": "H", "molecule": "COC(=O)c1cccc([N+](=O)[O-])c1", "product": "COC(=O)c1cc[c]c([N+](=O)[O-])c1 + [H]", "bond_dissociation_enthalpy_kj_per_mol": 484}
{"substituent": "acetoxy", "molecule": "CC(=O)OCOC(=O)c1cccc([N+](=O)[O-])c1", "product": "CC(=O)OCOC(=O)c1cc[c]c([N+](=O)[O-])c1 + [H]", "bond_dissociation_enthalpy_kj_per_mol": 484}
{"substituent": "chloro", "molecule": "O=C(OCCl)c1cccc([N+](=O)[O-])c1", "product": "O=C(OCCl)c1cc[c]c([N+](=O)[O-])c1 + [H]", "bond_dissociation_enthalpy_kj_per_mol": 485}

{"substituent": "H", "molecule": "O=CCc1ccc([N+](=O)[O-])cc1", "product": "[CH]=O + [CH2]c1ccc([N+](=O)[O-])cc1", "bond_dissociation_enthalpy_kj_per_mol": 290}
{"substituent": "dimethylamino", "molecule": "CN(C)C(=O)Cc1ccc([N+](=O)[O-])cc1", "product": "CN(C)[C]=O + [CH2]c1ccc([N+](=O)[O-])cc1", "bond_dissociation_enthalpy_kj_per_mol": 302}
{"substituent": "cyano", "molecule": "N#CC(=O)Cc1ccc([N+](=O)[O-])cc1", "product": "N#C[C]=O + [CH2]c1ccc([N+](=O)[O-])cc1", "bond_dissociation_enthalpy_kj_per_mol": 305}
{"substituent": "carboxy", "molecule": "O=C(O)C(=O)Cc1ccc([N+](=O)[O-])cc1", "product": "O=[C]C(=O)O + [CH2]c1ccc([N+](=O)[O-])cc1", "bond_dissociation_enthalpy_kj_per_mol": 309}
{"substituent": "fluoro", "molecule": "O=C(F)Cc1ccc([N+](=O)[O-])cc1", "product": "O=[C]F + [CH2]c1ccc([N+](=O)[O-])cc1", "bond_dissociation_enthalpy_kj_per_mol": 341}

**Proton affinity**

{"substituent": "nitro", "molecule": "O=[N+]([O-])CNS(=O)(=O)CO", "product": "O=[N+]([O-])CNS(=O)(=[OH+])CO", "proton_affinity_kj_per_mol": 784}
{"substituent": "isopropyl", "molecule": "CC(C)CNS(=O)(=O)CO", "product": "CC(C)CNS(=O)(=[OH+])CO", "proton_affinity_kj_per_mol": 810}
{"substituent": "carboxy", "molecule": "O=C(O)CNS(=O)(=O)CO", "product": "O=C(O)CNS(=O)(=[OH+])CO", "proton_affinity_kj_per_mol": 816}
{"substituent": "methoxy", "molecule": "COCNS(=O)(=O)CO", "product": "COCNS(=O)(=[OH+])CO", "proton_affinity_kj_per_mol": 821}
{"substituent": "benzyl", "molecule": "O=S(=O)(CO)NCCc1ccccc1", "product": "O=S(=[OH+])(CO)NCCc1ccccc1", "proton_affinity_kj_per_mol": 848}